A distorted molecule, calculated positions (Å) and forces (eV/Å, ±0.009). Atoms in the order of the SMILES, hydrogens last

## CC(=O)CC(=N)N

Energy above the relaxed shape: 7.45 eV

C1: at (0.86, -1.60, -1.49); force (-14.98, -7.43, 14.70)
C2: at (0.88, -0.76, -0.03); force (-3.14, 0.28, -0.42)
O3: at (0.86, -1.27, 1.11); force (0.89, 0.73, -2.82)
C4: at (0.29, 0.71, -0.27); force (6.46, -0.89, 2.59)
C5: at (-0.97, 1.08, 0.56); force (22.28, -8.29, 11.35)
N6: at (-1.70, 1.35, -0.20); force (-18.84, 7.40, -8.42)
N7: at (-0.61, 0.89, 1.99); force (-2.84, 3.79, -5.14)
H8: at (-0.28, -1.48, -1.78); force (2.59, 0.22, -0.02)
H9: at (1.49, -1.29, -1.96); force (12.27, 5.35, -9.86)
H10: at (0.82, -2.67, -0.93); force (0.99, 1.97, -2.34)
H11: at (1.30, 1.37, -0.08); force (-2.08, -0.96, 0.76)
H12: at (0.33, 0.96, -1.29); force (-1.38, -0.24, -1.62)
H13: at (-2.38, 1.64, 0.62); force (-1.76, 0.33, -2.36)
H14: at (0.06, 0.22, 2.17); force (1.11, -1.97, 0.68)
H15: at (-1.44, 1.14, 2.40); force (-1.56, -0.27, 2.90)